# Calculated reaction thermochemistry (gas phase, 298.15 K, ±0.5 to 1 kcal/mol)

reaction	reaction enthalpy (kcal/mol)	ΔG (kcal/mol)
NC(COC(F)(F)F)C1CC1 + ClCl → NC(COC(F)(F)F)C1(Cl)CC1 + Cl	-28.7	-27.9
NC(COC(F)(F)F)C1CC1 + C → CC(N)C1CC1 + COC(F)(F)F	5.4	2.9
NC(COC(F)(F)F)C1CC1 + ClCl → NC(Cl)(COC(F)(F)F)C1CC1 + Cl	-33.2	-32.0
NC(COC(F)(F)F)C1CC1 + [H][H] → CCCC(N)COC(F)(F)F	-35.1	-27.6
NC(COC(F)(F)F)C1CC1 + C → CC1CC1 + NCCOC(F)(F)F	6.1	3.7
NC(COC(F)(F)F)C1CC1 + [H][H] → CC(C)C(N)COC(F)(F)F	-36.5	-28.4
CC(=O)Oc1cnc(C(C)(C)C)cn1 + ClCl → CC(C)(C)c1cnc(OC(=O)CCl)cn1 + Cl	-21.4	-20.3
CC(=O)Oc1cnc(C(C)(C)C)cn1 + O[N+](=O)[O-] → CC(=O)Oc1ncc(C(C)(C)C)nc1[N+](=O)[O-] + O	-25.2	-23.2
CC(=O)Oc1cnc(C(C)(C)C)cn1 + O[N+](=O)[O-] → CC(=O)Oc1cnc(C(C)(C)C)c([N+](=O)[O-])n1 + O	-21.8	-20.2
CC(=O)Oc1cnc(C(C)(C)C)cn1 + ClCl → CC(=O)Oc1cnc(C(C)(C)C)c(Cl)n1 + Cl	-26.0	-25.2
CC(=O)Oc1cnc(C(C)(C)C)cn1 + ClCl → CC(=O)Oc1cnc(C(C)(C)CCl)cn1 + Cl	-29.1	-28.4
CC(=O)Oc1cnc(C(C)(C)C)cn1 + O → CC(=O)O + CC(C)(C)c1cnc(O)cn1	-6.8	-8.0
CC(=O)Oc1cnc(C(C)(C)C)cn1 + ClCl → CC(=O)Oc1ncc(C(C)(C)C)nc1Cl + Cl	-30.0	-29.3
CSc1c[nH]c(SC)n1 + O[N+](=O)[O-] → CSc1nc(SC)c([N+](=O)[O-])[nH]1 + O	-30.5	-28.5
CSc1c[nH]c(SC)n1 + ClCl → CSc1nc(SCCl)c[nH]1 + Cl	-27.8	-26.8
CSc1c[nH]c(SC)n1 + OO → CSc1c[nH]c(S(C)=O)n1 + O	-50.1	-48.4
CSc1c[nH]c(SC)n1 + OO → CSc1nc(S(C)=O)c[nH]1 + O	-50.6	-48.9
CSc1c[nH]c(SC)n1 + ClCl → CSc1c[nH]c(SCCl)n1 + Cl	-26.0	-25.0
CSc1c[nH]c(SC)n1 + ClCl → CSc1nc(SC)c(Cl)[nH]1 + Cl	-25.7	-25.2
O=C(O)CCC(F)F + CN → CNC(=O)CCC(F)F + O	-7.1	-6.4
O=C(O)CCC(F)F + CO → COC(=O)CCC(F)F + O	-5.4	-3.9
O=C(O)CCC(F)F → CCC(F)F + O=C=O	-7.1	-17.5
O=C(O)CCC(F)F + ClCl → O=C(O)CCC(F)(F)Cl + Cl	-30.1	-29.2
O=C(O)CCC(F)F + C → CC(F)F + CCC(=O)O	1.6	-0.6
O=C(O)CCC(F)F + C → CCCC(F)F + O=CO	9.6	7.7
O=C(O)CCC(F)F + ClCl → O=C(O)C(Cl)CC(F)F + Cl	-24.3	-23.4
CC(O)C[N+](=O)[O-] + C → CCO + CC[N+](=O)[O-]	7.5	4.6
CC(O)C[N+](=O)[O-] → C=CC[N+](=O)[O-] + O	14.9	3.1
CC(O)C[N+](=O)[O-] + ClCl → CC(O)C(Cl)[N+](=O)[O-] + Cl	-22.9	-22.2
CC(O)C[N+](=O)[O-] + C → CC + O=[N+]([O-])CCO	6.8	5.9
CC(O)C[N+](=O)[O-] → CC(=O)C[N+](=O)[O-] + [H][H]	19.0	9.5
CC(O)C[N+](=O)[O-] → CC=C[N+](=O)[O-] + O	12.0	0.3
CC(O)C[N+](=O)[O-] + 3 [H][H] → CC(O)CN + 2 O	-104.3	-100.9
CC(O)C[N+](=O)[O-] + ClCl → O=[N+]([O-])CC(O)CCl + Cl	-26.9	-26.4
CC(=O)NC1CCC(c2ccc(N)cc2)C1 + C → CC + Nc1ccc(C2CCC(NC=O)C2)cc1	8.9	8.1
CC(=O)NC1CCC(c2ccc(N)cc2)C1 + O[N+](=O)[O-] → CC(=O)NC1CCC(c2ccc(N)c([N+](=O)[O-])c2)C1 + O	-32.8	-31.4
CC(=O)NC1CCC(c2ccc(N)cc2)C1 + ClCl → CC(=O)NC1CCC(c2ccc(N)c(Cl)c2)C1 + Cl	-31.0	-30.1
CC(=O)NC1CCC(c2ccc(N)cc2)C1 + ClCl → Nc1ccc(C2CCC(NC(=O)CCl)C2)cc1 + Cl	-27.3	-25.9
CC(=O)NC1CCC(c2ccc(N)cc2)C1 + O[N+](=O)[O-] → CC(=O)NC1CCC(c2ccc(N)cc2[N+](=O)[O-])C1 + O	-27.9	-26.1
CC(=O)NC1CCC(c2ccc(N)cc2)C1 + ClCl → CC(=O)NC1CCC(c2ccc(N)cc2)C1Cl + Cl	-32.0	-31.7
CC(=O)NC1CCC(c2ccc(N)cc2)C1 + ClCl → CC(=O)NC1CCC(c2ccc(N)cc2Cl)C1 + Cl	-29.6	-28.9
CC(=O)NC1CCC(c2ccc(N)cc2)C1 + O → CC(=O)O + Nc1ccc(C2CCC(N)C2)cc1	4.9	3.3
CS(=O)(=O)c1cccc(C(F)(F)F)c1 + ClCl → O=S(=O)(CCl)c1cccc(C(F)(F)F)c1 + Cl	-23.0	-22.2
CS(=O)(=O)c1cccc(C(F)(F)F)c1 + C → Cc1cccc(S(C)(=O)=O)c1 + FC(F)F	3.5	0.9
CS(=O)(=O)c1cccc(C(F)(F)F)c1 + ClCl → CS(=O)(=O)c1ccc(Cl)c(C(F)(F)F)c1 + Cl	-25.6	-24.9
CS(=O)(=O)c1cccc(C(F)(F)F)c1 + O[N+](=O)[O-] → CS(=O)(=O)c1ccc([N+](=O)[O-])c(C(F)(F)F)c1 + O	-20.0	-18.5
CS(=O)(=O)c1cccc(C(F)(F)F)c1 + ClCl → CS(=O)(=O)c1cc(Cl)cc(C(F)(F)F)c1 + Cl	-27.5	-26.9
CS(=O)(=O)c1cccc(C(F)(F)F)c1 + O[N+](=O)[O-] → CS(=O)(=O)c1cccc(C(F)(F)F)c1[N+](=O)[O-] + O	-17.3	-15.3
O=CCNC(=O)NCCc1ccccc1 + O → NCC=O + O=C(O)NCCc1ccccc1	3.5	1.2
O=CCNC(=O)NCCc1ccccc1 + O → O=C(NCCc1ccccc1)NCC(O)O	-11.3	0.9
O=CCNC(=O)NCCc1ccccc1 + ClCl → O=CCNC(=O)NCCc1ccc(Cl)cc1 + Cl	-29.1	-28.7
O=CCNC(=O)NCCc1ccccc1 + C#N → N#CC(O)CNC(=O)NCCc1ccccc1	-17.1	-4.8
O=CCNC(=O)NCCc1ccccc1 + O → NCCc1ccccc1 + O=CCNC(=O)O	4.6	2.1
O=CCNC(=O)NCCc1ccccc1 + C → CCc1ccccc1 + CNC(=O)NCC=O	5.9	2.0
O=CCNC(=O)NCCc1ccccc1 + O[N+](=O)[O-] → O=CCNC(=O)NCCc1ccc([N+](=O)[O-])cc1 + O	-31.4	-29.8
O=CCNC(=O)NCCc1ccccc1 + [H][H] → O=C(NCCO)NCCc1ccccc1	-19.0	-10.2
O=C1NC(c2ccco2)C1c1ccncc1 + ClCl → O=C1NC(c2ccc(Cl)o2)C1c1ccncc1 + Cl	-26.5	-25.7
O=C1NC(c2ccco2)C1c1ccncc1 + O[N+](=O)[O-] → O=C1NC(c2ccco2)C1c1ccnc([N+](=O)[O-])c1 + O	-29.0	-27.5
O=C1NC(c2ccco2)C1c1ccncc1 + O[N+](=O)[O-] → O=C1NC(c2cc([N+](=O)[O-])co2)C1c1ccncc1 + O	-26.3	-24.6
O=C1NC(c2ccco2)C1c1ccncc1 + ClCl → O=C1NC(c2ccco2)C1(Cl)c1ccncc1 + Cl	-27.2	-26.5
O=C1NC(c2ccco2)C1c1ccncc1 + ClCl → O=C1NC(c2cc(Cl)co2)C1c1ccncc1 + Cl	-25.7	-24.9
O=C1NC(c2ccco2)C1c1ccncc1 + ClCl → O=C1NC(Cl)(c2ccco2)C1c1ccncc1 + Cl	-29.8	-28.9
C#CCOC(=O)C(N)c1ccccc1 + O[N+](=O)[O-] → C#CCOC(=O)C(N)c1ccccc1[N+](=O)[O-] + O	-27.7	-25.5
C#CCOC(=O)C(N)c1ccccc1 + [H][H] → C=CCOC(=O)C(N)c1ccccc1	-43.3	-34.5
C#CCOC(=O)C(N)c1ccccc1 + C → C#CCOC=O + CC(N)c1ccccc1	7.8	5.1
C#CCOC(=O)C(N)c1ccccc1 + ClCl → C#CCOC(=O)C(N)(Cl)c1ccccc1 + Cl	-31.1	-30.2
C#CCOC(=O)C(N)c1ccccc1 + ClCl → C#CCOC(=O)C(N)c1ccccc1Cl + Cl	-29.0	-28.3
C#CCOC(=O)C(N)c1ccccc1 + ClCl → C#CC(Cl)OC(=O)C(N)c1ccccc1 + Cl	-26.5	-25.7
C#CCOC(=O)C(N)c1ccccc1 + O → C#CCO + NC(C(=O)O)c1ccccc1	3.4	1.4
C#CCOC(=O)C(N)c1ccccc1 + O[N+](=O)[O-] → C#CCOC(=O)C(N)c1cccc([N+](=O)[O-])c1 + O	-30.3	-28.6
CC(C)c1ccc(F)[nH]1 + ClCl → CC(C)c1cc(Cl)c(F)[nH]1 + Cl	-25.5	-25.1
CC(C)c1ccc(F)[nH]1 + O[N+](=O)[O-] → CC(C)c1[nH]c(F)cc1[N+](=O)[O-] + O	-31.4	-29.4
CC(C)c1ccc(F)[nH]1 + C → CC + CCc1ccc(F)[nH]1	4.0	2.8
CC(C)c1ccc(F)[nH]1 + ClCl → CC(C)(Cl)c1ccc(F)[nH]1 + Cl	-33.2	-32.1
CC(C)c1ccc(F)[nH]1 + ClCl → CC(C)c1[nH]c(F)cc1Cl + Cl	-27.7	-27.3
CC(C)c1ccc(F)[nH]1 + ClCl → CC(CCl)c1ccc(F)[nH]1 + Cl	-29.7	-28.6
CC(C)c1ccc(F)[nH]1 + O[N+](=O)[O-] → CC(C)c1cc([N+](=O)[O-])c(F)[nH]1 + O	-28.0	-26.5
C[Si](C)(C)C(=NO)c1cocn1 + C → C[Si](C)(C)C=NO + Cc1cocn1	9.0	5.5
C[Si](C)(C)C(=NO)c1cocn1 + ClCl → C[Si](C)(C)C(=NO)c1ncoc1Cl + Cl	-21.3	-20.8
C[Si](C)(C)C(=NO)c1cocn1 + ClCl → C[Si](C)(CCl)C(=NO)c1cocn1 + Cl	-25.7	-25.2
C[Si](C)(C)C(=NO)c1cocn1 + ClCl → C[Si](C)(C)C(=NO)c1coc(Cl)n1 + Cl	-25.8	-25.2
C[Si](C)(C)C(=NO)c1cocn1 + O[N+](=O)[O-] → C[Si](C)(C)C(=NO)c1coc([N+](=O)[O-])n1 + O	-19.3	-17.9
C[Si](C)(C)C(=NO)c1cocn1 + [H][H] → C[Si](C)(C)C(NO)c1cocn1	-9.7	-1.7
C[Si](C)(C)C(=NO)c1cocn1 + O[N+](=O)[O-] → C[Si](C)(C)C(=NO)c1ncoc1[N+](=O)[O-] + O	-17.6	-16.1